# Conformers, computed (gas phase, atoms numbered as in the SMILES, hydrogens last, from a machine-learned potential, ±0.004 eV)

## CC(C)(C)C[C@@H](N)C(=O)O

conformer,shape,ΔE (eV)
1,C1-C2-C5-C6 -55°; C2-C5-C6-N7 89°; C5-C6-N7-H23 -145°; C5-C6-C8-O9 70°; C6-C8-O10-H25 -2°; hydrogen bond O10-H···N7 1.89 Å,0.000
2,C1-C2-C5-C6 -78°; C2-C5-C6-N7 63°; C5-C6-N7-H23 61°; C5-C6-C8-O9 -105°; C6-C8-O10-H25 -178°,0.001
3,C1-C2-C5-C6 60°; C2-C5-C6-N7 -64°; C5-C6-N7-H23 -129°; C5-C6-C8-O9 60°; C6-C8-O10-H25 -1°; hydrogen bond O10-H···N7 1.89 Å,0.063
4,C1-C2-C5-C6 165°; C2-C5-C6-N7 66°; C5-C6-N7-H23 147°; C5-C6-C8-O9 -131°; C6-C8-O10-H25 178°,0.087

## CCO[C@@H]1CC[C@@H](C(C)=O)[C@@](OCC)(C(N)=O)C1

conformer,shape,ΔE (eV)
1,C1-C2-O3-C4 178°; C2-O3-C4-C5 -158°; C6-C7-C8-C9 -77°; C7-C11-O12-C13 -171°; C11-O12-C13-C14 -165°; O3 on C4 equatorial; C8 on C7 equatorial; O12 on C11 equatorial; C15 on C11 axial; hydrogen bond N16-H···O10 1.95 Å,0.000
2,C1-C2-O3-C4 -82°; C2-O3-C4-C5 -89°; C6-C7-C8-C9 61°; C7-C11-O12-C13 -52°; C11-O12-C13-C14 -171°; O3 on C4 equatorial; C8 on C7 equatorial; O12 on C11 equatorial; C15 on C11 axial,0.002
3,C1-C2-O3-C4 -83°; C2-O3-C4-C5 -91°; C6-C7-C8-C9 34°; C7-C11-O12-C13 -167°; C11-O12-C13-C14 -168°; O3 on C4 equatorial; C8 on C7 equatorial; O12 on C11 equatorial; C15 on C11 axial,0.050
4,C1-C2-O3-C4 -174°; C2-O3-C4-C5 -76°; C6-C7-C8-C9 -132°; C7-C11-O12-C13 95°; C11-O12-C13-C14 -174°; O3 on C4 equatorial; C8 on C7 equatorial; O12 on C11 equatorial; C15 on C11 axial; hydrogen bond N16-H···O10 1.86 Å,0.073
5,C1-C2-O3-C4 119°; C2-O3-C4-C5 -72°; C6-C7-C8-C9 -104°; C7-C11-O12-C13 56°; C11-O12-C13-C14 163°; O3 on C4 axial; C8 on C7 axial; O12 on C11 axial; C15 on C11 equatorial,0.090

## CCO[C@@H]1CC[C@@H](C(C)=O)[C@](OCC)(C(N)=O)C1

conformer,shape,ΔE (eV)
1,C1-C2-O3-C4 175°; C2-O3-C4-C5 -163°; C6-C7-C8-C9 -55°; C7-C11-O12-C13 166°; C11-O12-C13-C14 165°; O3 on C4 equatorial; C8 on C7 equatorial; O12 on C11 axial; C15 on C11 equatorial,0.000
2,C1-C2-O3-C4 -176°; C2-O3-C4-C5 -75°; C6-C7-C8-C9 -170°; C7-C11-O12-C13 -49°; C11-O12-C13-C14 -166°; O3 on C4 equatorial; C8 on C7 equatorial; O12 on C11 axial; C15 on C11 equatorial,0.016
3,C1-C2-O3-C4 179°; C2-O3-C4-C5 -158°; C6-C7-C8-C9 -122°; C7-C11-O12-C13 -62°; C11-O12-C13-C14 -158°; O3 on C4 equatorial; C8 on C7 equatorial; O12 on C11 axial; C15 on C11 equatorial,0.070
4,C1-C2-O3-C4 -84°; C2-O3-C4-C5 -85°; C6-C7-C8-C9 -129°; C7-C11-O12-C13 -174°; C11-O12-C13-C14 171°; O3 on C4 axial; C8 on C7 axial; O12 on C11 equatorial; C15 on C11 axial; hydrogen bond N16-H···O3 1.83 Å,0.098
5,C1-C2-O3-C4 -83°; C2-O3-C4-C5 -87°; C6-C7-C8-C9 67°; C7-C11-O12-C13 176°; C11-O12-C13-C14 164°; O3 on C4 equatorial; C8 on C7 equatorial; O12 on C11 axial; C15 on C11 equatorial,0.154